Computed positions (Å), a relaxed molecule. Atoms in the order of the SMILES, hydrogens last

16
C5H4F3NO3
C -1.65 0.51 -1.08
C -0.60 0.21 -0.32
C 0.53 -0.55 -0.81
C 1.59 -0.86 -0.07
N 2.68 -1.63 -0.65
O 2.61 -1.96 -1.82
O 3.61 -1.88 0.10
O -0.43 0.56 1.02
C -1.38 1.27 1.66
F -2.55 0.65 1.70
F -0.95 1.46 2.89
F -1.58 2.46 1.10
H -1.64 0.17 -2.10
H -2.51 1.07 -0.74
H 0.50 -0.87 -1.84
H 1.76 -0.62 0.97

Bonds of each atom but hydrogen, with their lengths:
C1: C2 1.33, H13 1.08, H14 1.08
C2: C1 1.33, C3 1.45, O8 1.40
C3: C2 1.45, C4 1.33, H15 1.08
C4: C3 1.33, N5 1.46, H16 1.08
N5: C4 1.46, O6 1.22, O7 1.22
O6: N5 1.22
O7: N5 1.22
O8: C2 1.40, C9 1.35
C9: O8 1.35, F10 1.32, F11 1.32, F12 1.33
F10: C9 1.32
F11: C9 1.32
F12: C9 1.33

Double bonds: C1=C2, C3=C4, N5=O6

SMILES: C=C(/C=C/[N+](=O)[O-])OC(F)(F)F